A relaxed molecule, computed positions (Å). Atoms in no particular order

atom x y z
C1 0.698 -3.155 0.711
C2 -0.154 0.991 -0.361
H3 -0.570 5.083 1.931
C4 -1.095 4.298 2.469
C5 -1.107 2.030 -0.369
C6 0.584 -1.807 -1.259
H7 -0.730 4.219 3.486
H8 0.629 0.799 0.344
C9 -0.907 2.986 1.774
C10 -0.518 0.252 -1.463
C11 1.783 -3.843 0.179
C12 1.663 -2.483 -1.808
N13 -1.589 0.842 -2.024
O14 -1.206 3.122 0.451
N15 -1.968 1.963 -1.364
O16 -0.557 1.959 2.282
H17 -2.154 4.550 2.474
H18 3.104 -4.033 -1.503
H19 -0.757 -1.597 0.406
C20 0.085 -2.133 -0.005
H21 2.018 -2.201 -2.788
O22 -0.003 -0.840 -2.063
C23 2.260 -3.505 -1.082
H24 0.318 -3.415 1.689
H25 -2.077 0.554 -2.851
H26 2.251 -4.635 0.744

SMILES: CC(=O)Oc1cc(Oc2ccccc2)[nH]n1